# Binding of pairs of molecules (calculated, isolated molecules, best geometry found, against the relaxed molecules far apart, ±0.1 kcal/mol)

pair: binding energy (kcal/mol), closest contact
SC=C=CCS with Fc1ccccc1: 5.6, H···F 2.59 Å